# Electron affinities of radicals, computed (gas phase, 298.15 K, machine-learned potential, ±0.6 kcal/mol)

radical                           anion                            electron affinity (kcal/mol)
[CH2]S(=O)(=O)N1CCCC1=O           [CH2-]S(=O)(=O)N1CCCC1=O         58.5
CS(=O)(=O)N1CC[CH]C1=O            CS(=O)(=O)N1CC[CH-]C1=O          52.5
[CH2]C(=O)OC1CCC(C(=O)O)C(C=C)C1  C=CC1CC(OC([CH2-])=O)CCC1C(=O)O  44.6
C=CC1CC(OC(C)=O)CC[C]1C(=O)O      C=CC1CC(OC(C)=O)CC[C-]1C(=O)O    44.2
C=CC1CC(OC(C)=O)CCC1C([O])=O      C=CC1CC(OC(C)=O)CCC1C(=O)[O-]    84.3
CC(C[S])C1CC1                     CC(C[S-])C1CC1                   47.0